# Computed geometry (isolated molecules, Å, at the energy minimum)

22
C8H11ClN2
C -0.980 -0.601 1.606
N -3.117 0.251 1.659
C 0.761 0.690 -1.608
C 1.854 0.443 0.590
H 1.078 -2.221 0.199
H 2.804 0.380 0.057
C -1.638 0.773 -0.149
Cl 0.105 -1.613 2.503
C 0.741 -0.114 -0.306
H 1.742 0.575 -2.069
C -2.859 0.862 0.514
H 0.237 -1.960 -1.331
H -1.510 1.304 -1.079
H 1.951 -0.106 1.521
H 1.967 -1.637 -1.206
C -0.613 0.013 0.387
H 0.017 0.332 -2.320
H 0.600 1.754 -1.434
H -3.671 1.452 0.112
C 1.018 -1.578 -0.674
N -2.154 -0.490 2.204
H 1.667 1.491 0.824

Structure: CC(C)(C)c1ccnnc1Cl

45
C16H24N2O3
H -1.618 2.015 -3.727
O -1.017 -1.526 -0.579
H -1.861 1.469 0.211
C 2.256 -2.274 0.833
H 2.766 -3.572 -0.823
C -0.977 -0.456 -0.007
C -1.119 3.952 -0.961
O -1.289 4.976 0.980
H 1.937 -4.399 0.501
H -3.523 2.534 -1.400
C 1.976 -3.475 -0.077
C -1.970 2.623 -2.890
H -2.278 -0.089 -2.368
C -1.497 0.835 -0.602
H 0.065 0.911 -2.070
O -0.668 -1.660 3.071
H -3.452 0.069 -1.078
H -1.093 4.751 1.891
C -2.634 0.582 -1.583
H 3.613 -3.391 2.128
H -3.921 1.712 -2.897
H 1.464 -0.900 -0.652
C 0.104 -1.349 1.984
H 1.665 -3.931 3.227
C 3.600 -2.473 1.540
H 4.399 -2.538 0.801
C -3.112 1.897 -2.189
H 1.021 -3.347 -0.586
H -1.526 4.890 -1.336
H 0.467 1.760 -0.580
H 3.816 -1.638 2.208
N -0.379 -0.291 1.221
C -0.335 1.565 -1.292
C -0.786 2.870 -1.945
H -0.455 0.614 1.655
N -0.923 3.808 0.288
C 1.019 -3.108 2.977
H 2.457 -0.120 0.592
H 0.043 3.258 -2.545
C 2.344 -1.013 -0.023
H 3.214 -1.088 -0.677
H -2.316 3.571 -3.308
C 1.162 -2.196 1.870
C -0.083 -2.731 3.662
H -0.557 -3.095 4.554

Structure: CC(C)(C)c1ccoc1NC(=O)[C@@H]1CCC[C@@H](/C=N/O)C1